Computed reaction enthalpies from bond strengths (gas phase, 298.15 K, bond dissociation enthalpies in kJ/mol, ±1.9 kJ/mol):

[O-][N+]#CC1CO1 + chloromethane (CCl) -> CC#[N+][O-] + chlorooxirane (ClC1CO1): ΔH -20.0 kJ/mol
  broken: C-C in [O-][N+]#CC1CO1 411.1, C-Cl in chloromethane (CCl) 349.7
  formed: C-C in CC#[N+][O-] 407.5, C-Cl in chlorooxirane (ClC1CO1) 373.3